# Calculated geometry and vibrations (isolated molecules, Å, at the energy minimum)

## CC[C@@H]1CCc2cc(/C=C\[C@@]3(Br)CCC[C@@H]3F)nnc21, C16H20BrFN2

40
C16H20BrFN2
H -2.8893 1.3104 -1.9633
H 0.4360 -0.0413 -1.9588
C -2.2453 0.4839 -1.6898
C 0.6690 1.6820 0.9407
C 3.0230 1.9190 0.8975
Br -0.5828 -2.4690 -3.2878
C 1.1286 0.9584 -0.1669
H 0.7119 3.5429 2.9603
H 2.8906 3.1667 4.1704
C -1.3017 -2.2978 -0.5208
H -1.9586 -1.8427 0.2253
C 2.6222 0.8196 -0.1065
C -2.9907 -3.1452 -1.9192
H 1.5837 4.2088 1.5983
N -1.5153 1.5627 0.2881
H -3.0574 -5.0364 -0.8676
H -0.3211 -1.8492 -0.4089
C 2.8130 3.8679 3.3387
H -3.3356 -0.7730 -2.9276
C 1.6580 3.4931 2.4215
H -1.4746 -4.1205 0.6601
C 0.1914 0.5180 -1.0649
C -1.1450 0.8441 -0.7746
F -3.5308 -3.3456 -3.1696
C -2.5240 -0.7163 -2.2107
C -1.2715 -3.8330 -0.3688
H -3.8045 -2.7964 -1.2759
H 3.1010 0.9270 -1.0781
H 1.8764 1.3755 2.6558
H 2.6762 4.8647 3.7544
H -0.2869 -4.2161 -0.6267
H 3.1822 2.8559 0.3581
H 3.7642 3.8581 2.8060
C -2.3307 -4.3852 -1.3469
C 1.8102 2.0986 1.8336
C -1.9255 -2.0446 -1.8900
H 2.8796 -0.1706 0.2778
H -1.8686 -4.9352 -2.1640
H 3.9405 1.6817 1.4310
N -0.5980 1.9789 1.1700

Frequencies (harmonic, cm-1): 18, 31, 41, 67, 89, 105, 107, 110, 124, 160, 165, 188, 219, 232, 257, 278, 292, 312, 374, 418, 423, 444, 456, 492, 520, 534, 565, 585, 607, 631, 632, 700, 752, 772, 773, 785, 793, 802, 851, 865, 934, 938, 945, 946, 953, 970, 990, 996, 1002, 1010, 1042, 1054, 1078, 1099, 1121, 1131, 1139, 1150, 1165, 1168, 1194, 1203, 1208, 1238, 1244, 1267, 1270, 1282, 1286, 1306, 1311, 1319, 1330, 1332, 1341, 1356, 1374, 1385, 1399, 1401, 1418, 1425, 1468, 1484, 1486, 1495, 1496, 1503, 1509, 1515, 1518, 1578, 1646, 1697, 2997, 3032, 3033, 3035, 3036, 3042, 3044, 3077, 3085, 3086, 3104, 3110, 3117, 3119, 3119, 3138, 3154, 3154, 3177, 3182
Zero-point energy: 876 kJ/mol
Entropy at 298.15 K (vibrations below 60 cm^-1 counted as 60): 596.0 J/(mol K)
Rotational constants (GHz): 0.654, 0.126, 0.121

## CC[C@@H]1CCc2cc(/C=C\[C@@]3(Br)CCC[C@H]3F)nnc21, C16H20BrFN2

40
C16H20BrFN2
C 0.1419 1.6097 -0.4322
H 4.0273 -0.8574 1.2278
C -3.3065 0.2167 -0.6120
H 1.9060 -3.0217 -0.8239
H 1.6925 2.9759 0.2158
H 4.2894 -3.6979 -1.3171
C -0.9234 2.6144 -0.3142
H -4.2610 2.0289 2.0451
C -2.2003 2.4517 0.0566
C 2.7380 -2.6660 -0.2160
H -2.8056 3.3509 0.0732
C 3.9075 -3.6363 -0.2973
F -3.8263 0.9737 -1.6718
H -0.6086 3.6305 -0.5222
H 2.3685 -2.6064 0.8111
C 1.9706 -0.2807 -0.6308
H -4.0225 -1.5549 0.3699
H -5.1171 -0.8895 -0.8359
N -0.1968 0.3934 -0.8641
H 4.1783 1.5269 0.9294
H -4.8018 2.2539 0.3766
Br -1.9464 0.2330 1.8614
H 4.4116 1.3718 -0.8079
H -2.4418 -0.3181 -0.9867
H 5.1910 -0.8137 -0.0951
C 2.4061 0.9807 -0.2044
C -2.9537 1.2294 0.4845
C 3.8850 0.9521 0.0528
C 4.1728 -0.5566 0.1875
H 3.6078 -4.6373 0.0077
C -4.4291 -0.6306 -0.0339
C -5.0881 0.2225 1.0752
H -4.9821 -0.2686 2.0401
C 3.1106 -1.2655 -0.6772
N 0.7264 -0.5695 -0.9647
C -4.3283 1.5537 1.0689
H -6.1505 0.3761 0.8995
H 3.4657 -1.3196 -1.7138
H 4.7296 -3.3246 0.3473
C 1.4634 1.9693 -0.1091

Frequencies (harmonic, cm-1): 14, 31, 49, 78, 97, 100, 106, 114, 137, 158, 180, 205, 216, 234, 254, 287, 295, 311, 339, 381, 409, 426, 462, 497, 499, 540, 565, 600, 633, 644, 700, 734, 750, 774, 779, 780, 791, 827, 861, 880, 898, 917, 920, 944, 946, 964, 972, 987, 991, 1010, 1018, 1062, 1078, 1086, 1102, 1111, 1128, 1136, 1150, 1159, 1195, 1200, 1201, 1241, 1243, 1261, 1280, 1283, 1287, 1300, 1313, 1325, 1329, 1335, 1350, 1357, 1364, 1368, 1385, 1395, 1418, 1439, 1471, 1479, 1483, 1485, 1496, 1503, 1509, 1512, 1515, 1578, 1651, 1694, 2997, 3033, 3036, 3038, 3043, 3044, 3075, 3084, 3086, 3103, 3110, 3112, 3117, 3120, 3121, 3137, 3145, 3165, 3169, 3180
Zero-point energy: 876 kJ/mol
Entropy at 298.15 K (vibrations below 60 cm^-1 counted as 60): 592.2 J/(mol K)
Rotational constants (GHz): 0.553, 0.153, 0.143